# Computed tautomeric equilibria (isolated molecules, 298.15 K, ±1.4 kJ/mol)

tautomer A	tautomer B	ΔH (A to B) (kJ/mol)	ΔG (A to B) (kJ/mol)	B at equilibrium (%)
CC(=O)NCCl	C=C(O)NCCl	89.0	90.2	<1
CC(=O)NCCl	CC(O)=NCCl	47.7	47.5	<1
NCCC(=O)CO	NCCC(O)=CO	27.6	31.0	<1
NCCC(=O)CO	NCCC(O)C=O	15.8	18.2	<1
NCCC(=O)CO	NCC=C(O)CO	38.3	40.3	<1